Calculated electron affinities of radicals (isolated molecules, 298.15 K, ±0.5 kcal/mol)

| radical | anion | electron affinity (kcal/mol) |
| --- | --- | --- |
| [C]#CCC=CCCO | [C-]#CCC=CCCO | 74.1 |
| C#CCC=CCC[O] | C#CCC=CCC[O-] | 48.5 |